Bond lengths and angles (computed, isolated molecules, atoms numbered as in the SMILES, hydrogens last):

O=C(c1nc(OCc2ccnnc2)c[nH]1)C1CC1

bond: length (Å)
O1=C2: 1.222
C2-C3: 1.468
C3:N4: 1.329
N4:C5: 1.351
C5-O6: 1.351
O6-C7: 1.423
C7-C8: 1.503
C8:C9: 1.377
C9:C10: 1.393
C10:N11: 1.331
N11:N12: 1.333
N12:C13: 1.329
C5:C14: 1.379
C14:N15: 1.367
C2-C16: 1.473
C16-C17: 1.515
C17-C18: 1.484
N15:C3: 1.350
C18-C16: 1.515
C13:C8: 1.395
C7-H19: 1.088
C7-H20: 1.090
C9-H21: 1.081
C10-H22: 1.081
C13-H23: 1.083
C14-H24: 1.073
N15-H25: 1.006
C16-H26: 1.078
C17-H27: 1.079
C17-H28: 1.078
C18-H29: 1.079
C18-H30: 1.078

angle: value (degrees)
O1-C2-C3: 119.1
O1-C2-C16: 123.7
C3-C2-C16: 117.2
C2-C3-N4: 127.8
C2-C3-N15: 120.8
N4-C3-N15: 111.4
C3-N4-C5: 104.7
N4-C5-O6: 123.3
N4-C5-C14: 111.7
O6-C5-C14: 125.1
C5-O6-C7: 114.3
O6-C7-C8: 112.4
C7-C8-C9: 122.8
C7-C8-C13: 121.1

CC(=O)Nc1ccc2ccc(S(C)(=O)=O)cc2n1

bond: length (Å)
C1-C2: 1.508
C2=O3: 1.213
C2-N4: 1.376
N4-C5: 1.394
C5:C6: 1.422
C6:C7: 1.365
C7:C8: 1.416
C8:C9: 1.415
C9:C10: 1.370
C10:C11: 1.412
C11-S12: 1.767
S12-C13: 1.768
S12=O14: 1.433
S12=O15: 1.432
C11:C16: 1.372
C16:C17: 1.414
C17:N18: 1.360
N18:C5: 1.312
C17:C8: 1.415
C1-H19: 1.090
C1-H20: 1.088
C1-H21: 1.084
N4-H22: 1.007
C6-H23: 1.076
C7-H24: 1.082
C9-H25: 1.082
C10-H26: 1.080
C13-H27: 1.086
C13-H28: 1.086
C13-H29: 1.088
C16-H30: 1.081

angle: value (degrees)
C1-C2-O3: 122.7
C1-C2-N4: 113.5
O3-C2-N4: 123.8
C2-N4-C5: 129.4
N4-C5-C6: 122.4
N4-C5-N18: 113.4
C6-C5-N18: 124.2
C5-C6-C7: 117.7
C6-C7-C8: 120.3
C7-C8-C9: 123.0
C7-C8-C17: 117.1
C9-C8-C17: 119.9
C8-C9-C10: 120.5
C9-C10-C11: 119.0

CCc1c(F)cc(C)cc1C(=O)Oc1ccccn1

bond: length (Å)
C1-C2: 1.528
C2-C3: 1.505
C3:C4: 1.391
C4-F5: 1.347
C4:C6: 1.380
C6:C7: 1.393
C7-C8: 1.502
C7:C9: 1.389
C9:C10: 1.398
C10-C11: 1.487
C11=O12: 1.202
C11-O13: 1.363
O13-C14: 1.385
C14:C15: 1.391
C15:C16: 1.384
C16:C17: 1.392
C17:C18: 1.385
C18:N19: 1.340
C10:C3: 1.405
N19:C14: 1.315
C1-H20: 1.090
C1-H21: 1.088
C1-H22: 1.089
C2-H23: 1.085
C2-H24: 1.089
C6-H25: 1.081
C8-H26: 1.090
C8-H27: 1.088
C8-H28: 1.088
C9-H29: 1.079
C15-H30: 1.078
C16-H31: 1.080
C17-H32: 1.079
C18-H33: 1.081

angle: value (degrees)
C1-C2-C3: 111.7
C2-C3-C4: 118.8
C2-C3-C10: 125.9
C4-C3-C10: 115.3
C3-C4-F5: 118.1
C3-C4-C6: 124.5
F5-C4-C6: 117.4
C4-C6-C7: 119.4
C6-C7-C8: 120.8
C6-C7-C9: 118.0
C8-C7-C9: 121.2
C7-C9-C10: 121.6
C9-C10-C11: 118.6
C9-C10-C3: 121.1

C1=C[C@H]2C=C(Cc3ccccc3)[C@@H](C1)C2

bond: length (Å)
C1=C2: 1.337
C2-C3: 1.515
C3-C4: 1.520
C4=C5: 1.338
C5-C6: 1.498
C6-C7: 1.510
C7:C8: 1.396
C8:C9: 1.389
C9:C10: 1.393
C10:C11: 1.389
C11:C12: 1.393
C5-C13: 1.521
C13-C14: 1.542
C13-C15: 1.535
C14-C1: 1.508
C15-C3: 1.537
C12:C7: 1.392
C1-H16: 1.083
C2-H17: 1.083
C3-H18: 1.088
C4-H19: 1.082
C6-H20: 1.091
C6-H21: 1.093
C8-H22: 1.083
C9-H23: 1.081
C10-H24: 1.081
C11-H25: 1.081
C12-H26: 1.083
C13-H27: 1.091
C14-H28: 1.095
C14-H29: 1.092
C15-H30: 1.090
C15-H31: 1.090

angle: value (degrees)
C2-C1-C14: 122.6
C1-C2-C3: 119.5
C2-C3-C4: 108.0
C2-C3-C15: 107.7
C4-C3-C15: 100.2
C3-C4-C5: 109.6
C4-C5-C6: 127.1
C4-C5-C13: 109.2
C6-C5-C13: 123.6
C5-C6-C7: 112.0
C6-C7-C8: 120.0
C6-C7-C12: 121.2
C8-C7-C12: 118.8
C7-C8-C9: 120.7